# Conformers of C[S@@](=O)C/C(Cc1ccccc1)=N/O, calculated (gas phase, atoms numbered as in the SMILES, hydrogens last, from a machine-learned potential, ±0.4 kJ/mol)

conformer	shape	ΔE (kJ/mol)
1	C1-S2-C4-C5 -54°; S2-C4-C5-C6 -70°; C4-C5-C6-C7 -58°; C5-C6-C7-C8 103°; C5-N13-O14-H27 -178°	0.00
2	C1-S2-C4-C5 -179°; S2-C4-C5-C6 71°; C4-C5-C6-C7 63°; C5-C6-C7-C8 76°; C5-N13-O14-H27 -179°	3.61
3	C1-S2-C4-C5 -178°; S2-C4-C5-C6 73°; C4-C5-C6-C7 61°; C5-C6-C7-C8 -103°; C5-N13-O14-H27 179°	3.65